# Computed vibrations of C1CC[C@H]2NN[C@@H](CO[C@H]3SCC[C@@H]4CSCC[C@H]43)[C@@H]2NC1, C16H29N3OS2 (gas phase, harmonic)

Vibrational wavenumbers, cm⁻¹: 20, 33, 38, 64, 77, 97, 115, 125, 143, 152, 186, 210, 245, 255, 269, 278, 284, 302, 319, 329, 349, 368, 385, 402, 432, 444, 454, 467, 477, 517, 523, 538, 612, 683, 691, 695, 711, 745, 767, 781, 794, 795, 827, 832, 850, 867, 885, 913, 920, 930, 944, 954, 957, 972, 998, 1018, 1022, 1056, 1065, 1067, 1073, 1082, 1086, 1091, 1101, 1119, 1129, 1136, 1143, 1148, 1158, 1170, 1171, 1176, 1209, 1213, 1216, 1224, 1250, 1263, 1268, 1276, 1279, 1283, 1291, 1302, 1307, 1314, 1319, 1332, 1334, 1339, 1346, 1360, 1365, 1374, 1382, 1382, 1391, 1395, 1397, 1405, 1410, 1419, 1427, 1443, 1464, 1474, 1474, 1483, 1484, 1488, 1489, 1494, 1498, 1500, 1505, 1522, 2928, 2965, 2967, 2998, 3002, 3009, 3013, 3014, 3020, 3020, 3025, 3033, 3034, 3038, 3042, 3053, 3054, 3067, 3078, 3082, 3085, 3088, 3092, 3099, 3106, 3115, 3467, 3523, 3538
Zero-point energy: 1190 kJ/mol
Entropy at 298.15 K (vibrations below 60 cm^-1 counted as 60): 621.8 J/(mol K)
Rotational constants (GHz): 0.555, 0.106, 0.095